Vibrations (computed, gas phase, harmonic)

**COC(=O)/C=C\C(O)O, C5H8O4**

Harmonic vibrations (cm^-1): 44, 105, 147, 150, 169, 237, 292, 322, 357, 383, 467, 533, 580, 618, 730, 760, 840, 908, 1002, 1022, 1044, 1068, 1112, 1186, 1202, 1220, 1271, 1290, 1317, 1406, 1420, 1472, 1488, 1498, 1508, 1699, 1751, 3006, 3070, 3153, 3186, 3187, 3213, 3748, 3836
Zero-point energy: 84.4 kcal/mol
Entropy at 298.15 K (vibrations below 60 cm^-1 counted as 60): 401.2 J/(mol K)
Rotational constants (GHz): 4.470, 0.829, 0.738

**COC(=O)/C=C/[C@H](O)Oc1ccccc1, C11H12O4**

Harmonic vibrations (cm^-1): 28, 39, 53, 71, 96, 151, 156, 160, 192, 224, 246, 318, 330, 365, 399, 419, 480, 519, 527, 598, 631, 649, 703, 732, 757, 766, 838, 850, 895, 909, 954, 967, 980, 998, 1016, 1018, 1047, 1048, 1078, 1104, 1144, 1171, 1186, 1197, 1205, 1228, 1266, 1284, 1307, 1324, 1343, 1361, 1401, 1440, 1479, 1493, 1496, 1508, 1534, 1639, 1652, 1719, 1783, 3057, 3067, 3149, 3182, 3185, 3186, 3192, 3205, 3212, 3227, 3229, 3811
Zero-point energy: 134.6 kcal/mol
Entropy at 298.15 K (vibrations below 60 cm^-1 counted as 60): 507.1 J/(mol K)
Rotational constants (GHz): 1.555, 0.228, 0.203